Relaxed molecules: computed positions (Å); atoms in no particular order

atom  x (Å)   y (Å)   z (Å)
H1    -0.895  1.460   2.784
C2    1.094   -2.725  -1.073
H3    0.751   3.415   -1.896
N4    0.206   -1.990  -0.306
C5    0.504   2.848   -1.017
H6    2.295   1.593   -0.573
O7    -3.369  0.106   1.814
C8    -0.711  2.897   -0.257
H9    2.173   -1.097  -1.945
H10   -2.215  2.366   2.044
C11   -1.468  1.598   1.866
N12   -1.904  -1.852  0.742
H13   2.875   -1.714  -0.447
H14   3.025   -2.658  -1.947
C15   1.297   1.947   -0.394
C16   -0.562  2.019   0.764
O17   0.667   1.424   0.696
O18   0.837   -3.843  -1.457
C19   -1.024  -2.480  0.054
H20   0.442   -1.057  -0.006
C21   2.380   -2.003  -1.373
O22   -1.339  -0.582  1.059
C23   -2.217  0.306   1.591
H24   -1.264  -3.479  -0.275
H25   -1.579  3.502   -0.447

Bonds of each atom but hydrogen, with their lengths:
C2: N4 1.385, O18 1.210, C21 1.505
N4: C2 1.385, C19 1.372, H20 1.008
C5: H3 1.075, C8 1.434, C15 1.352
O7: C23 1.190
C8: C5 1.434, C16 1.355, H25 1.075
C11: H1 1.091, H10 1.086, C16 1.487, C23 1.519
N12: C19 1.281, O22 1.426
C15: C5 1.352, H6 1.074, O17 1.363
C16: C8 1.355, C11 1.487, O17 1.367
O17: C15 1.363, C16 1.367
O18: C2 1.210
C19: N4 1.372, N12 1.281, H24 1.079
C21: C2 1.505, H9 1.091, H13 1.089, H14 1.084
O22: N12 1.426, C23 1.357
C23: O7 1.190, C11 1.519, O22 1.357

Double bonds: C2=O18, O7=C23, N12=C19
Aromatic bonds: C5:C8, C5:C15, C8:C16, C15:O17, C16:O17

SMILES: CC(=O)N/C=N\OC(=O)Cc1ccco1

Atoms in the order of the SMILES: C21, C2, O18, N4, C19, N12, O22, C23, O7, C11, C16, C8, C5, C15, O17


atom  x (Å)   y (Å)   z (Å)
H1    -2.132  -1.748  -2.010
H2    1.247   -0.278  -1.432
C3    0.952   0.673   2.646
C4    0.785   1.721   0.679
O5    -0.357  1.962   1.378
H6    -0.625  -0.441  0.298
H7    -0.569  -2.938  0.345
H8    -1.067  1.418   3.243
C9    -0.238  1.315   2.569
C10   -2.082  -1.160  -1.091
H11   1.021   -2.257  -0.009
H12   2.594   0.594   1.100
H13   -2.540  -0.189  -1.280
H14   1.308   0.088   3.475
C15   0.870   2.266   -0.691
H16   0.618   3.327   -0.706
C17   0.004   -2.365  -0.386
H18   -2.675  -1.673  -0.333
S19   -0.273  1.498   -1.880
H20   0.057   -0.706  -2.654
C21   1.622   0.938   1.408
H22   1.892   2.153   -1.051
C23   0.182   -0.242  -1.673
H24   0.044   -2.949  -1.309
C25   -0.639  -1.007  -0.636

Bonds of each atom but hydrogen, with their lengths:
C3: C9 1.354, H14 1.075, C21 1.432
C4: O5 1.360, C15 1.477, C21 1.358
O5: C4 1.360, C9 1.361
C9: C3 1.354, O5 1.361, H8 1.073
C10: H1 1.092, H13 1.090, H18 1.091, C25 1.521
C15: C4 1.477, H16 1.091, S19 1.819, H22 1.089
C17: H7 1.091, H11 1.090, H24 1.093, C25 1.523
S19: C15 1.819, C23 1.810
C21: C3 1.432, C4 1.358, H12 1.076
C23: H2 1.093, S19 1.810, H20 1.092, C25 1.528
C25: H6 1.092, C10 1.521, C17 1.523, C23 1.528

Aromatic bonds: C3:C9, C3:C21, C4:O5, C4:C21, O5:C9

SMILES: CC(C)CSCc1ccco1

Atoms in the order of the SMILES: C17, C25, C10, C23, S19, C15, C4, C21, C3, C9, O5


atom  x (Å)   y (Å)   z (Å)
N1    1.218   -0.008  0.651
C2    0.008   -0.752  -1.409
H3    0.846   -1.338  -1.787
H4    0.322   3.774   0.610
H5    0.244   2.326   1.654
C6    -2.519  -0.854  -0.303
H7    -0.431  -0.216  -2.250
H8    2.672   -1.286  1.382
C9    1.702   -1.355  0.894
H10   -2.881  -0.291  -1.162
S11   -0.105  1.856   -0.669
H12   -3.319  -1.486  0.074
S13   -1.182  -1.961  -0.780
H14   1.018   -1.870  1.567
H15   1.698   2.639   0.694
H16   -2.202  -0.170  0.480
H17   1.805   -1.965  -0.006
C18   0.617   2.733   0.719
C19   0.488   0.225   -0.360

Bonds of each atom but hydrogen, with their lengths:
N1: C9 1.452, C19 1.269
C2: H3 1.090, H7 1.090, S13 1.809, C19 1.512
C6: H10 1.089, H12 1.087, S13 1.800, H16 1.087
C9: N1 1.452, H8 1.088, H14 1.089, H17 1.092
S11: C18 1.794, C19 1.763
S13: C2 1.809, C6 1.800
C18: H4 1.087, H5 1.086, S11 1.794, H15 1.085
C19: N1 1.269, C2 1.512, S11 1.763

Double bond: N1=C19

SMILES: C/N=C(\CSC)SC

Atoms in the order of the SMILES: C9, N1, C19, C2, S13, C6, S11, C18


atom  x (Å)   y (Å)   z (Å)
O1    2.635   1.260   0.879
H2    0.756   3.399   0.862
C3    -1.555  -2.130  0.439
H4    -2.042  -3.065  0.171
C5    0.320   2.433   0.619
H6    -0.011  1.920   1.515
H7    -0.486  2.538   -0.099
H8    -1.603  -1.397  -1.548
C9    0.902   -0.045  -0.516
C10   -0.863  -1.529  -0.758
H11   -2.282  -1.434  0.854
H12   1.634   -0.785  -0.852
O13   2.002   2.139   -1.353
H14   -0.081  -2.208  -1.113
F15   -0.618  -2.403  1.422
N16   -0.342  -0.217  -0.413
S17   1.636   1.523   -0.112

Bonds of each atom but hydrogen, with their lengths:
O1: S17 1.432
C3: H4 1.088, C10 1.508, H11 1.089, F15 1.385
C5: H2 1.087, H6 1.084, H7 1.085, S17 1.759
C9: H12 1.094, N16 1.260, S17 1.778
C10: C3 1.508, H8 1.090, H14 1.095, N16 1.453
O13: S17 1.433
F15: C3 1.385
N16: C9 1.260, C10 1.453
S17: O1 1.432, C5 1.759, C9 1.778, O13 1.433

Double bonds: O1=S17, C9=N16, O13=S17

SMILES: CS(=O)(=O)/C=N/CCF

Atoms in the order of the SMILES: C5, S17, O13, O1, C9, N16, C10, C3, F15


atom  x (Å)   y (Å)   z (Å)
C1    2.912   1.926   -0.897
C2    1.548   1.402   -1.231
H3    -0.054  2.642   -0.525
O4    0.818   1.614   1.030
C5    -1.514  -1.531  1.833
C6    -2.235  -1.080  -1.874
H7    -3.307  -0.725  -0.047
C8    0.380   1.655   -0.324
H9    -1.188  -2.477  2.273
C10   -0.216  1.838   1.937
H11   2.559   0.006   0.150
H12   -3.031  -0.704  -2.501
H13   0.886   -2.380  -2.068
C14   -0.675  -0.415  2.427
H15   -0.393  0.900   -0.487
C16   -0.203  -2.044  -0.252
C17   2.630   0.446   -0.833
H18   0.368   -0.534  2.126
H19   0.595   -2.417  0.379
H20   1.272   1.402   -2.278
H21   3.022   2.440   0.045
H22   -0.730  -0.425  3.520
H23   3.052   -0.188  -1.598
C24   -0.037  -2.022  -1.630
C25   -1.054  -1.539  -2.447
H26   -0.928  -1.524  -3.521
H27   -2.557  -1.380  2.112
O28   -1.177  0.821   1.939
C29   -1.381  -1.579  0.335
H30   3.528   2.292   -1.704
C31   -2.394  -1.099  -0.492
H32   -0.761  2.752   1.691
H33   0.264   1.927   2.915

Bonds of each atom but hydrogen, with their lengths:
C1: C2 1.499, C17 1.508, H21 1.079, H30 1.079
C2: C1 1.499, C8 1.500, C17 1.498, H20 1.083
O4: C8 1.424, C10 1.394
C5: H9 1.093, C14 1.517, H27 1.090, C29 1.505
C6: H12 1.081, C25 1.391, C31 1.391
C8: C2 1.500, H3 1.097, O4 1.424, H15 1.093
C10: O4 1.394, O28 1.399, H32 1.092, H33 1.093
C14: C5 1.517, H18 1.092, H22 1.094, O28 1.421
C16: H19 1.084, C24 1.388, C29 1.396
C17: C1 1.508, C2 1.498, H11 1.079, H23 1.079
C24: H13 1.083, C16 1.388, C25 1.391
C25: C6 1.391, C24 1.391, H26 1.081
O28: C10 1.399, C14 1.421
C29: C5 1.505, C16 1.396, C31 1.393
C31: C6 1.391, H7 1.082, C29 1.393

Aromatic bonds: C6:C25, C6:C31, C16:C24, C16:C29, C24:C25, C29:C31

SMILES: c1ccc(CCOCOCC2CC2)cc1

Atoms in the order of the SMILES: C25, C6, C31, C29, C5, C14, O28, C10, O4, C8, C2, C1, C17, C16, C24


atom  x (Å)   y (Å)   z (Å)
C1    -2.018  0.142   1.253
F2    2.492   -1.987  0.399
H3    3.387   -0.347  -0.315
C4    -0.918  0.341   0.303
C5    0.262   -0.414  0.339
H6    -2.816  0.874   1.222
C7    2.541   -0.991  -0.558
H8    -1.963  1.915   -0.710
C9    -1.058  1.323   -0.679
H10   1.887   0.940   -2.307
H11   2.726   -1.468  -1.521
C12   -0.053  1.537   -1.615
C13   1.104   0.775   -1.578
C14   1.264   -0.202  -0.592
H15   0.409   -1.168  1.098
H16   -1.390  -1.661  2.224
H17   -0.175  2.297   -2.373
Br18  -3.570  -1.038  3.292
C19   -2.111  -0.867  2.120

Bonds of each atom but hydrogen, with their lengths:
C1: C4 1.467, H6 1.083, C19 1.334
F2: C7 1.382
C4: C1 1.467, C5 1.401, C9 1.396
C5: C4 1.401, C14 1.384, H15 1.080
C7: F2 1.382, H3 1.091, H11 1.090, C14 1.501
C9: C4 1.396, H8 1.082, C12 1.390
C12: C9 1.390, C13 1.386, H17 1.080
C13: H10 1.082, C12 1.386, C14 1.397
C14: C5 1.384, C7 1.501, C13 1.397
Br18: C19 1.879
C19: C1 1.334, H16 1.078, Br18 1.879

Double bond: C1=C19
Aromatic bonds: C4:C5, C4:C9, C5:C14, C9:C12, C12:C13, C13:C14

SMILES: FCc1cccc(/C=C/Br)c1

Atoms in the order of the SMILES: F2, C7, C14, C13, C12, C9, C4, C1, C19, Br18, C5


atom  x (Å)   y (Å)   z (Å)
C1    1.214   -0.162  1.449
H2    -0.073  -0.378  3.226
H3    0.902   -0.338  -4.197
H4    -1.247  0.977   0.795
H5    -0.345  -2.371  0.918
C6    0.866   1.291   1.107
C7    0.149   -0.827  2.263
H8    -1.299  -2.341  2.504
H9    1.387   -0.729  0.533
H10   2.151   -0.158  2.009
H11   -1.359  -1.425  -3.415
C12   -0.302  0.701   -1.058
Br13  -0.852  3.284   0.012
C14   -0.795  -0.703  -2.845
C15   0.379   -0.155  -3.273
C16   -0.537  -1.902  1.876
C17   -0.393  1.380   0.258
H18   0.711   1.864   2.021
S19   1.014   0.958   -2.138
H20   -2.078  -0.513  -1.044
C21   -1.185  -0.210  -1.571
H22   1.695   1.758   0.571

Bonds of each atom but hydrogen, with their lengths:
C1: C6 1.533, C7 1.496, H9 1.091, H10 1.092
C6: C1 1.533, C17 1.521, H18 1.090, H22 1.092
C7: C1 1.496, H2 1.085, C16 1.333
C12: C17 1.484, S19 1.722, C21 1.368
Br13: C17 1.974
C14: H11 1.079, C15 1.364, C21 1.421
C15: H3 1.077, C14 1.364, S19 1.712
C16: H5 1.084, C7 1.333, H8 1.081
C17: H4 1.086, C6 1.521, C12 1.484, Br13 1.974
S19: C12 1.722, C15 1.712
C21: C12 1.368, C14 1.421, H20 1.080

Double bond: C7=C16
Aromatic bonds: C12:S19, C12:C21, C14:C15, C14:C21, C15:S19

SMILES: C=CCC[C@@H](Br)c1cccs1

Atoms in the order of the SMILES: C16, C7, C1, C6, C17, Br13, C12, C21, C14, C15, S19


atom  x (Å)   y (Å)   z (Å)
C1    0.538   -0.316  -0.809
H2    1.556   1.004   3.090
C3    -0.339  -1.462  -0.271
C4    -1.733  1.908   -2.679
H5    1.713   1.171   0.258
H6    -2.513  2.012   -1.927
C7    1.119   0.019   2.925
H8    -1.117  -1.601  1.786
H9    -2.178  1.809   -3.662
O10   -0.817  -0.280  -3.087
H11   0.521   -2.203  1.584
C12   -0.179  -1.428  1.261
C13   1.359   0.149   0.381
H14   1.129   -0.607  -1.673
C15   0.431   -0.059  1.575
H16   0.419   -0.177  3.736
H17   1.920   -0.719  2.987
H18   -0.358  0.697   1.525
H19   -1.370  -1.301  -0.579
H20   -0.029  -2.414  -0.697
H21   -1.110  2.798   -2.632
C22   -0.910  0.690   -2.378
H23   2.229   -0.507  0.484
O24   -0.280  0.814   -1.198

Bonds of each atom but hydrogen, with their lengths:
C1: C3 1.540, C13 1.519, H14 1.086, O24 1.448
C3: C1 1.540, C12 1.541, H19 1.088, H20 1.088
C4: H6 1.088, H9 1.084, H21 1.087, C22 1.500
C7: H2 1.090, C15 1.517, H16 1.089, H17 1.091
O10: C22 1.205
C12: C3 1.541, H8 1.089, H11 1.093, C15 1.531
C13: C1 1.519, H5 1.089, C15 1.526, H23 1.094
C15: C7 1.517, C12 1.531, C13 1.526, H18 1.094
C22: C4 1.500, O10 1.205, O24 1.343
O24: C1 1.448, C22 1.343

Double bond: O10=C22

SMILES: CC(=O)O[C@@H]1CC[C@@H](C)C1

Atoms in the order of the SMILES: C4, C22, O10, O24, C1, C3, C12, C15, C7, C13